Calculated electron affinities of radicals (isolated molecules, 298.15 K, ±0.02 eV)

radical	anion	electron affinity (eV)
CC(C)([CH]C(N)=O)CN	CC(C)([CH-]C(N)=O)CN	1.747
CC(C)(CN)CC([NH])=O	CC(C)(CN)CC([NH-])=O	3.062